A distorted molecule, calculated positions (Å) and forces (eV/Å, ±0.009). Atoms in the order of the SMILES, hydrogens last

## C=C[C@H](Oc1ccccc1)S/C=C\OC

Energy above the relaxed shape: 2.324 eV

atom x y z Fx Fy Fz
C1 1.654 -2.552 -1.448 -1.802 3.488 -1.133
C2 0.936 -1.491 -2.022 1.326 -2.685 2.572
C3 0.659 -0.188 -1.312 0.198 -4.330 2.760
O4 1.411 -0.243 -0.079 -0.275 2.378 -0.736
C5 1.758 1.038 0.432 0.987 -3.939 2.242
C6 1.291 2.233 0.100 -3.282 1.925 -5.682
C7 1.683 3.428 0.631 1.575 -1.025 2.568
C8 2.506 3.387 1.749 -0.202 -1.947 -0.894
C9 2.944 2.129 2.217 -0.178 0.500 -0.532
C10 2.584 0.950 1.569 -0.358 1.431 0.103
S11 -1.082 0.096 -1.070 -0.067 1.701 -1.160
C12 -1.489 -1.156 -0.038 1.485 -2.126 1.886
C13 -2.746 -1.503 0.180 -1.119 -2.265 0.901
O14 -3.839 -1.016 -0.504 5.437 2.717 0.532
C15 -4.921 -1.652 -0.224 -5.407 -3.760 -6.026
H16 2.159 -2.358 -0.527 0.255 -0.150 0.326
H17 1.697 -3.507 -1.899 0.080 -0.648 -0.482
H18 0.336 -1.662 -2.870 -0.429 -0.122 -1.119
H19 0.966 0.539 -1.910 1.371 3.547 -2.353
H20 0.617 2.341 -0.867 1.251 -0.413 2.171
H21 1.397 4.362 0.306 -0.931 1.567 -1.063
H22 2.817 4.278 2.181 0.577 1.335 0.912
H23 3.600 2.106 3.064 0.115 -0.186 0.351
H24 2.833 0.024 2.016 0.353 -0.861 -0.025
H25 -0.657 -1.730 0.535 -1.602 1.264 -1.063
H26 -2.990 -2.384 0.870 0.393 1.488 -0.949
H27 -5.745 -1.171 -0.771 0.026 0.554 0.581
H28 -5.006 -2.637 -0.898 0.512 0.998 1.777
H29 -5.261 -1.852 0.703 -0.292 -0.432 3.535